Bonds broken and formed (calculated, isolated molecules, 298.15 K, bond dissociation enthalpies in kJ/mol, machine-learned potential, ±2 kJ/mol):

CN(C)CNC(=O)OCC(=O)O + CCl (chloromethane) → CNC(=O)OCC(=O)O + CN(C)CCl: ΔH -5 kJ/mol
  broken: N-C in CN(C)CNC(=O)OCC(=O)O 388, C-Cl in CCl (chloromethane) 350
  formed: N-C in CNC(=O)OCC(=O)O 400, C-Cl in CN(C)CCl 343

CN(C)CNC(=O)OCC(C)(C)C + ClCl (chlorine) → Cl (hydrogen chloride) + CN(C)CNC(=O)OCC(C)(C)CCl: ΔH -121 kJ/mol
  broken: H-C in CN(C)CNC(=O)OCC(C)(C)C 429, Cl-Cl in ClCl (chlorine) 242
  formed: H-Cl in Cl (hydrogen chloride) 431, C-Cl in CN(C)CNC(=O)OCC(C)(C)CCl 361